Tautomeric equilibria, computed (isolated molecules, 298.15 K, ±0.02 eV):

{"tautomer_a": "CC(=O)Oc1ccc2nc(C(N)=O)[nH]c2c1", "tautomer_b": "C=C(O)Oc1ccc2nc(C(N)=O)[nH]c2c1", "delta_h_a_to_b_ev": 1.052, "delta_g_a_to_b_ev": 1.076, "b_at_equilibrium": "<1"}
{"tautomer_a": "CC(=O)Oc1ccc2nc(C(N)=O)[nH]c2c1", "tautomer_b": "C=C(O)Oc1ccc2c(c1)=NC(=C(N)O)N=2", "delta_h_a_to_b_ev": 2.042, "delta_g_a_to_b_ev": 2.087, "b_at_equilibrium": "<1"}
{"tautomer_a": "CC(=O)Oc1ccc2nc(C(N)=O)[nH]c2c1", "tautomer_b": "C=C(O)Oc1ccc2c(c1)=NC(C(N)=O)N=2", "delta_h_a_to_b_ev": 2.669, "delta_g_a_to_b_ev": 2.689, "b_at_equilibrium": "<1"}
{"tautomer_a": "CC(=O)Oc1ccc2nc(C(N)=O)[nH]c2c1", "tautomer_b": "C=C(O)Oc1ccc2[nH]c(C(=N)O)nc2c1", "delta_h_a_to_b_ev": 1.754, "delta_g_a_to_b_ev": 1.789, "b_at_equilibrium": "<1"}
{"tautomer_a": "CC(=O)Oc1nccc([SiH3])n1", "tautomer_b": "C=C(O)Oc1nccc([SiH3])n1", "delta_h_a_to_b_ev": 0.920, "delta_g_a_to_b_ev": 0.968, "b_at_equilibrium": "<1"}
{"tautomer_a": "O=NC(C[SiH3])c1ccncc1", "tautomer_b": "ON=C(C[SiH3])c1ccncc1", "delta_h_a_to_b_ev": -0.875, "delta_g_a_to_b_ev": -0.846, "b_at_equilibrium": ">99"}
{"tautomer_a": "O=NC(C[SiH3])c1ccncc1", "tautomer_b": "O=NC(C[SiH3])=C1C=CNC=C1", "delta_h_a_to_b_ev": 0.148, "delta_g_a_to_b_ev": 0.173, "b_at_equilibrium": "<1"}
{"tautomer_a": "CCc1ccnc(OC(C)=O)n1", "tautomer_b": "C=C(O)OC1=NC(=CC)C=CN1", "delta_h_a_to_b_ev": 1.602, "delta_g_a_to_b_ev": 1.606, "b_at_equilibrium": "<1"}
{"tautomer_a": "CCc1ccnc(OC(C)=O)n1", "tautomer_b": "C=C(O)OC1=NC=CC(=CC)N1", "delta_h_a_to_b_ev": 1.537, "delta_g_a_to_b_ev": 1.566, "b_at_equilibrium": "<1"}
{"tautomer_a": "CCc1ccnc(OC(C)=O)n1", "tautomer_b": "CC=C1C=CNC(OC(C)=O)=N1", "delta_h_a_to_b_ev": 0.779, "delta_g_a_to_b_ev": 0.771, "b_at_equilibrium": "<1"}
{"tautomer_a": "CNC(=O)c1cccc(C(C)=O)c1", "tautomer_b": "C=C(O)c1cccc(C(O)=NC)c1", "delta_h_a_to_b_ev": 1.134, "delta_g_a_to_b_ev": 1.177, "b_at_equilibrium": "<1"}
{"tautomer_a": "CNC(=O)c1cccc(C(C)=O)c1", "tautomer_b": "CN=C(O)c1cccc(C(C)=O)c1", "delta_h_a_to_b_ev": 0.586, "delta_g_a_to_b_ev": 0.615, "b_at_equilibrium": "<1"}
{"tautomer_a": "CNC(=O)c1cccc(C(C)=O)c1", "tautomer_b": "C=C(O)c1cccc(C(=O)NC)c1", "delta_h_a_to_b_ev": 0.535, "delta_g_a_to_b_ev": 0.553, "b_at_equilibrium": "<1"}
{"tautomer_a": "O=CC1CC(C2CC2)OC1=O", "tautomer_b": "O=C1OC(C2CC2)CC1=CO", "delta_h_a_to_b_ev": -0.032, "delta_g_a_to_b_ev": 0.001, "b_at_equilibrium": 49}
{"tautomer_a": "O=CC1CC(C2CC2)OC1=O", "tautomer_b": "O=CC1=C(O)OC(C2CC2)C1", "delta_h_a_to_b_ev": 0.340, "delta_g_a_to_b_ev": 0.375, "b_at_equilibrium": "<1"}